## Tautomeric equilibria, calculated (gas phase, 298.15 K, machine-learned potential, ±0.5 kcal/mol)

| tautomer A | tautomer B | ΔH (A to B) (kcal/mol) | ΔG (A to B) (kcal/mol) | B at equilibrium (%) |
| --- | --- | --- | --- | --- |
| CC(=O)CC(=O)C=CCN | CC(=O)C=C(O)C=CCN | -4.4 | -4.0 | >99 |
| CC(=O)CC(=O)C=CCN | CC(O)=CC(=O)C=CCN | -3.3 | -2.6 | 99 |
| CC(=O)CC(=O)C=CCN | C=C(O)C=C(O)C=CCN | 14.0 | 14.6 | <1 |
| CC(=O)CC(=O)C=CCN | C=C(O)CC(=O)C=CCN | 10.7 | 11.4 | <1 |
| CC(=O)CC(=O)C=CCS | CC(=O)C=C(O)C=CCS | -4.1 | -3.6 | >99 |
| CC(=O)CC(=O)C=CCS | CC(O)=CC(=O)C=CCS | -3.6 | -2.7 | 99 |
| CC(=O)CC(=O)C=CCS | C=C(O)C=C(O)C=CCS | 14.4 | 15.0 | <1 |
| CC(=O)CC(=O)C=CCS | C=C(O)CC(=O)C=CCS | 11.4 | 12.2 | <1 |
| CC(=O)CC=CC(=O)CC#N | CC(=O)CC=CC(O)=CC#N | 2.2 | 2.5 | 2 |
| CC(=O)CC=CC(=O)CC#N | CC(=O)C=CC=C(O)CC#N | 3.7 | 4.0 | <1 |
| CC(=O)CC=CC(=O)CC#N | CC(O)=CC=CC(=O)CC#N | 3.5 | 4.0 | <1 |
| CC(=O)CC=CC(=O)CC#N | CC(O)=CC=CC(O)=CC#N | 6.3 | 7.3 | <1 |
| CC(=O)CC=CC(=O)CC(=O)O | CC(O)=CC=CC(=O)C=C(O)O | 9.4 | 10.8 | <1 |
| CC(=O)CC=CC(=O)CC(=O)O | CC(=O)C=CCC(=O)CC(=O)O | 0.4 | 0.9 | 17 |
| CC(=O)CC=CC(=O)CC(=O)O | C=C(O)C=CC=C(O)C=C(O)O | 31.9 | 33.1 | <1 |
| CC(=O)CC=CC(=O)CC(=O)O | C=C(O)C=CCC(=O)C=C(O)O | 15.5 | 17.3 | <1 |